Geometry (computed, gas phase, Å, at the energy minimum):

29
C14H11ClO2S
Cl 3.8534 -1.6427 3.3331
C -3.3422 1.4966 1.3562
O 2.1596 0.4340 -2.9600
C 1.3649 0.6216 1.1941
H -1.9240 -0.4847 -3.1428
C -2.3726 -0.5257 0.7842
H -1.6940 1.2319 -2.7414
C -1.8474 0.2711 -0.1946
H 3.5735 -2.4926 0.6423
C -3.2331 0.1752 1.6742
C 2.1169 0.1151 2.2469
H 0.3562 1.6261 -0.9991
H 2.0982 0.5838 3.2193
H -0.7214 -1.2013 -1.1787
S -2.4069 1.8944 -0.0235
H -3.7441 -0.2793 2.5083
C 2.1921 -1.1063 -0.2540
C 1.0308 0.4023 -2.5727
C 2.9035 -1.0075 2.0324
H -3.9245 2.2569 1.8478
C 0.5106 0.5521 -1.1498
C 2.9482 -1.6248 0.7896
C 1.3942 0.0210 -0.0633
H 2.2465 -1.5737 -1.2275
H 0.7462 1.4953 1.3549
C -0.8697 -0.1206 -1.2473
O -0.0205 0.2239 -3.4135
H -2.1395 -1.5769 0.8658
C -1.2545 0.2346 -2.6808

Structure: O=C1OC[C@H](c2cccs2)[C@H]1c1ccc(Cl)cc1